Enthalpies of isomers, computed (isolated molecules, 298.15 K, ±0.5 kcal/mol)

C10H9ClO:

isomer: relative enthalpy (kcal/mol)
C=CCC(=O)c1cccc(Cl)c1: 0.0
O=C/C=C/Cc1ccc(Cl)cc1: 1.6
Cc1ccc(C(=C=O)CCl)cc1: 1.8
O=CC/C=C/c1cccc(Cl)c1: 2.7
ClC1=C[C@H](Oc2ccccc2)C1: 26.9
Cl[C@H]1[C@H]2[C@H](Oc3ccccc3)[C@@H]12: 44.6

C15H27BN2O4:

O=C(NC[C@H](CC1CCC1)B(O)O)[C@H]1C[C@H]2CCCN[C@H]2O1: 0.0
O=C(NC[C@H](CC1CCC1)B(O)O)[C@H]1C[C@@H]2CCCN[C@H]2O1: 4.2
O=C(NC[C@H](CC1CCC1)B(O)O)[C@H]1C[C@@H]2CCCN[C@@H]2O1: 6.8
O=C(NC[C@H](CC1CCC1)B(O)O)[C@H]1C[C@H]2CCCN[C@@H]2O1: 7.2

C7H11N3O2:

Cc1c[nH]nc1[C@H](CO)C(N)=O: 0.0
CC(C)(C)c1cc([N+](=O)[O-])[nH]n1: 75.6